## Vibrations (calculated, isolated molecules, harmonic)

### CC(=O)N[C@]12CCC[C@@H]1CCS2, C9H15NOS

Frequencies (harmonic, cm-1): 37, 72, 78, 95, 126, 164, 212, 245, 284, 365, 376, 450, 457, 458, 497, 554, 609, 618, 648, 694, 747, 806, 834, 878, 899, 923, 963, 976, 992, 1004, 1015, 1032, 1055, 1057, 1104, 1124, 1146, 1186, 1206, 1214, 1246, 1265, 1274, 1290, 1301, 1311, 1326, 1336, 1355, 1402, 1416, 1478, 1491, 1492, 1496, 1506, 1509, 1520, 1530, 1756, 3021, 3041, 3054, 3057, 3070, 3072, 3079, 3097, 3102, 3122, 3128, 3133, 3155, 3162, 3626
Zero-point energy: 612.6 kJ/mol
Entropy at 298.15 K (vibrations below 60 cm^-1 counted as 60): 455.8 J/(mol K)
Rotational constants (GHz): 1.054, 0.775, 0.619

### CC(=O)N[C@]12CCC[C@H]1CNCC2, C10H18N2O

Frequencies (harmonic, cm-1): 49, 70, 78, 114, 136, 180, 192, 238, 304, 321, 358, 388, 392, 416, 479, 504, 555, 608, 638, 653, 667, 762, 805, 807, 843, 894, 907, 922, 949, 970, 984, 1001, 1039, 1047, 1058, 1068, 1074, 1085, 1115, 1155, 1186, 1193, 1198, 1221, 1252, 1267, 1274, 1297, 1311, 1323, 1330, 1333, 1349, 1367, 1384, 1397, 1404, 1429, 1478, 1482, 1489, 1496, 1498, 1502, 1505, 1511, 1525, 1544, 1742, 2909, 2940, 3011, 3045, 3055, 3058, 3060, 3069, 3070, 3090, 3099, 3117, 3119, 3129, 3134, 3153, 3542, 3644
Zero-point energy: 731.9 kJ/mol
Entropy at 298.15 K (vibrations below 60 cm^-1 counted as 60): 462.1 J/(mol K)
Rotational constants (GHz): 1.195, 0.658, 0.540

### CC(=O)N[C@]12CCC[C@@H]1N[C@H](C(C)=O)C2, C11H18N2O2

Frequencies (harmonic, cm-1): 36, 49, 80, 86, 94, 104, 122, 144, 174, 224, 243, 298, 328, 348, 398, 405, 468, 497, 526, 583, 595, 615, 616, 642, 672, 733, 762, 777, 822, 874, 882, 895, 921, 964, 971, 978, 995, 1007, 1029, 1048, 1056, 1063, 1086, 1130, 1143, 1179, 1186, 1201, 1216, 1223, 1251, 1255, 1275, 1287, 1311, 1325, 1328, 1340, 1351, 1374, 1396, 1403, 1413, 1465, 1476, 1478, 1486, 1492, 1497, 1501, 1507, 1521, 1542, 1744, 1763, 2999, 3038, 3047, 3050, 3060, 3062, 3072, 3074, 3109, 3120, 3124, 3124, 3132, 3148, 3166, 3167, 3488, 3594
Zero-point energy: 752.7 kJ/mol
Entropy at 298.15 K (vibrations below 60 cm^-1 counted as 60): 512.8 J/(mol K)
Rotational constants (GHz): 0.797, 0.588, 0.439